# Deprotonation enthalpies, calculated (isolated molecules, 298.15 K, machine-learned potential, ±0.5 kcal/mol)

## C#CCC(O)=CC(=O)CSC

| ion formed | atom | deprotonation enthalpy (kcal/mol) |
| --- | --- | --- |
| C#CCC([O-])=CC(=O)CSC | O | 336.9 |
| C#CCC(O)=CC(=O)[CH-]SC | C | 346.6 |
| [C-]#CCC(O)=CC(=O)CSC | C | 366.3 |

## C#Cc1ccc(N(C)C)o1

| ion formed | atom | deprotonation enthalpy (kcal/mol) |
| --- | --- | --- |
| [C-]#Cc1ccc(N(C)C)o1 | C | 370.7 |

## COC(=O)C=CCOO

| ion formed | atom | deprotonation enthalpy (kcal/mol) |
| --- | --- | --- |
| COC(=O)C=CCO[O-] | O | 361.8 |

## CP(C)COP(=O)(O)OP(=O)(O)O

| ion formed | atom | deprotonation enthalpy (kcal/mol) |
| --- | --- | --- |
| CP(C)COP(=O)(O)OP(=O)([O-])O | O | 309.2 |
| CP(C)COP(=O)([O-])OP(=O)(O)O | O | 310.0 |

## CC(C(=O)NCS)C(C)(C)C

| ion formed | atom | deprotonation enthalpy (kcal/mol) |
| --- | --- | --- |
| CC(C(=O)NC[S-])C(C)(C)C | S | 343.3 |
| CC(C(=O)[N-]CS)C(C)(C)C | N | 348.9 |
| C[C-](C(=O)NCS)C(C)(C)C | C | 373.6 |

## C=CC(c1ccc(C)cc1)S(C)=O

| ion formed | atom | deprotonation enthalpy (kcal/mol) |
| --- | --- | --- |
| C=C[C-](c1ccc(C)cc1)S(C)=O | C | 352.5 |
| C=CC(c1ccc(C)cc1)S([CH2-])=O | C | 369.4 |

## O=S(=O)(O)OCCl

| ion formed | atom | deprotonation enthalpy (kcal/mol) |
| --- | --- | --- |
| O=S(=O)([O-])OCCl | O | 305.9 |

## CN(C)CC(C)(C)C1C([N+](=O)[O-])CCN1C=NO

| ion formed | atom | deprotonation enthalpy (kcal/mol) |
| --- | --- | --- |
| CN(C)CC(C)(C)C1[C-]([N+](=O)[O-])CCN1C=NO | C | 346.1 |
| CN(C)CC(C)(C)C1C([N+](=O)[O-])CCN1C=N[O-] | O | 357.0 |